Computed binding of pairs of molecules (isolated molecules, best geometry found, against the relaxed molecules far apart, from a machine-learned potential, ±0.004 eV)

| pair | energy gained on contact (eV) |
| --- | --- |
| fluoride ([F-]) with furan (c1ccoc1) | 0.774 |